# Geometry, computed (gas phase, Å, at the energy minimum)

## COC(=O)/C=C\S(C)(=O)=O, C5H8O4S

18
COC(=O)/C=C\S(C)(=O)=O
H -3.77 0.31 1.35
C 0.53 -0.26 1.44
C -0.61 0.54 0.90
H 2.91 0.31 -1.49
H -2.87 1.84 1.14
H 0.67 -0.23 2.51
S 1.14 -1.18 -1.06
H 1.76 0.14 -2.85
O 1.93 -2.32 -1.43
O -0.27 -1.16 -1.33
C 1.37 -0.96 0.68
H 1.31 1.13 -1.42
H 2.21 -1.51 1.08
O -0.48 1.50 0.18
H -2.97 0.68 -0.20
C -2.92 0.79 0.88
C 1.86 0.26 -1.77
O -1.77 0.10 1.39

Rotational constants (GHz): 2.446, 0.725, 0.713

## COC(=O)/C=C\[S@](C)=O, C5H8O3S

17
COC(=O)/C=C\[S@](C)=O
H -1.57 2.72 0.55
H 2.93 -1.34 0.95
H 2.71 -3.11 0.84
H 0.14 2.16 0.40
C 2.44 -2.14 0.42
C 0.48 -0.90 0.16
C -1.75 0.07 -0.19
H 2.69 -2.09 -0.63
O 1.02 -2.05 0.60
S -1.25 1.33 -1.36
O -2.53 1.83 -1.91
O 1.12 0.00 -0.33
H -2.82 0.07 -0.06
H -0.49 3.44 -0.67
H -1.41 -1.66 0.97
C -0.73 2.54 -0.12
C -0.98 -0.87 0.37

Rotational constants (GHz): 3.698, 0.705, 0.653

## COC(=O)/C=C/[Si](C)(C)C, C7H14O2Si

24
COC(=O)/C=C/[Si](C)(C)C
C -3.63 2.25 2.04
H 2.37 0.12 1.31
Si 1.36 -0.84 -0.75
O -2.37 1.59 1.89
C -0.77 0.51 0.59
H -4.44 1.57 1.75
H -3.67 3.13 1.40
C 2.21 -0.89 0.91
H -0.22 0.46 1.52
O -2.85 1.32 -0.28
C -2.10 1.17 0.65
H 0.47 -3.15 -0.68
H 0.54 -2.55 -2.34
C 1.07 -2.57 -1.38
H -3.71 2.52 3.08
H -0.95 0.13 -1.42
C -0.30 0.01 -0.56
H 2.02 -3.09 -1.54
H 1.87 0.20 -2.94
C 2.38 0.13 -1.97
H 3.34 -0.35 -2.14
H 2.57 1.14 -1.62
H 3.18 -1.37 0.82
H 1.63 -1.45 1.64

Rotational constants (GHz): 2.410, 0.442, 0.424

## COC(=O)/C=C\[Si](C)(C)C, C7H14O2Si

24
COC(=O)/C=C\[Si](C)(C)C
O 0.27 -1.09 1.27
H -0.34 1.30 1.76
H -1.35 -0.05 -2.21
H 0.31 2.19 -2.98
C 1.99 0.87 -0.56
H 2.19 0.15 0.24
H 0.02 2.92 1.16
H 0.48 3.47 -1.78
H -1.11 2.82 -2.14
C -0.06 2.56 -2.02
C -0.45 -1.78 0.59
H -0.63 -4.49 2.31
O -0.80 -3.03 0.93
H -0.59 -2.84 2.99
H -1.55 2.20 0.84
C -0.26 -3.48 2.18
H 2.57 1.77 -0.36
C -1.05 -1.40 -0.70
C -0.49 1.98 0.93
C -0.84 -0.19 -1.26
H 2.35 0.45 -1.50
Si 0.18 1.28 -0.66
H 0.83 -3.47 2.14
H -1.67 -2.15 -1.17

Rotational constants (GHz): 2.298, 0.589, 0.554

## COC(=O)/C=C/c1ccc(C#N)cc1, C11H9NO2

23
COC(=O)/C=C/c1ccc(C#N)cc1
H -1.48 1.26 -5.04
C -0.73 0.18 -2.76
C 0.62 -0.12 0.81
C -0.72 0.14 -1.28
C 1.10 -0.25 3.56
C -2.07 0.44 -4.65
H -1.67 0.29 -0.78
H 3.17 -0.47 3.05
O -1.97 0.39 -3.22
H -1.72 -0.49 -5.08
C 0.44 -0.06 -0.64
C 1.34 -0.32 4.97
H 1.32 -0.18 -1.25
H -1.03 -0.03 3.78
C -0.21 -0.10 3.08
H -1.45 0.09 1.37
C -0.44 -0.03 1.72
O 0.23 0.05 -3.47
H 2.75 -0.36 0.61
C 2.17 -0.35 2.67
H -3.12 0.59 -4.87
C 1.92 -0.28 1.31
N 1.53 -0.37 6.12

Rotational constants (GHz): 3.350, 0.225, 0.211